Conformers, calculated (isolated molecules, atoms numbered as in the SMILES, hydrogens last, ±0.1 kcal/mol)

**CC(=O)Oc1cccc(C(=O)O)c1**

conformer: shape | relative energy (kcal/mol)
1: C1-C2-O4-C5 -179°; C2-O4-C5-C6 61°; C8-C9-C10-O11 180°; C9-C10-O12-H20 -179° | 0.00
2: C1-C2-O4-C5 179°; C2-O4-C5-C6 -62°; C8-C9-C10-O11 0°; C9-C10-O12-H20 180° | 0.05
3: C1-C2-O4-C5 -1°; C2-O4-C5-C6 -92°; C8-C9-C10-O11 -1°; C9-C10-O12-H20 180° | 4.28
4: C1-C2-O4-C5 2°; C2-O4-C5-C6 92°; C8-C9-C10-O11 -179°; C9-C10-O12-H20 180° | 4.30
5: C1-C2-O4-C5 -180°; C2-O4-C5-C6 132°; C8-C9-C10-O11 26°; C9-C10-O12-H20 9° | 5.48

**COC(=O)CC(=O)/C=C/CC(=O)O**

1: C1-O2-C3-O4 4°; O2-C3-C5-C6 46°; C3-C5-C6-O7 -126°; C5-C6-C8-C9 3°; C8-C9-C10-C11 117° | 0.00
2: C1-O2-C3-O4 0°; O2-C3-C5-C6 -59°; C3-C5-C6-O7 117°; C5-C6-C8-C9 -6°; C8-C9-C10-C11 128° | 0.52
3: C1-O2-C3-O4 -4°; O2-C3-C5-C6 -82°; C3-C5-C6-O7 -2°; C5-C6-C8-C9 1°; C8-C9-C10-C11 134° | 0.73
4: C1-O2-C3-O4 0°; O2-C3-C5-C6 -172°; C3-C5-C6-O7 104°; C5-C6-C8-C9 2°; C8-C9-C10-C11 133° | 0.90
5: C1-O2-C3-O4 0°; O2-C3-C5-C6 -60°; C3-C5-C6-O7 117°; C5-C6-C8-C9 -5°; C8-C9-C10-C11 120° | 1.12

**COC(=O)CC(=O)/C=C\CC(=O)O**

1: C1-O2-C3-O4 0°; O2-C3-C5-C6 161°; C3-C5-C6-O7 -110°; C5-C6-C8-C9 152°; C8-C9-C10-C11 94°; hydrogen bond O13-H···O7 1.79 Å | 0.00
2: C1-O2-C3-O4 0°; O2-C3-C5-C6 -170°; C3-C5-C6-O7 113°; C5-C6-C8-C9 -175°; C8-C9-C10-C11 176° | 0.27
3: C1-O2-C3-O4 -1°; O2-C3-C5-C6 176°; C3-C5-C6-O7 115°; C5-C6-C8-C9 -177°; C8-C9-C10-C11 177° | 0.28
4: C1-O2-C3-O4 0°; O2-C3-C5-C6 172°; C3-C5-C6-O7 -115°; C5-C6-C8-C9 177°; C8-C9-C10-C11 -67° | 1.22

**CN(C)/C(O)=C/C(=O)CCc1ccccc1**

1: C1-N2-C4-O5 9°; N2-C4-O5-H23 -180°; C4-C6-C7-O8 2°; C6-C7-C9-C10 112°; C7-C9-C10-C11 -63°; hydrogen bond O5-H···O8 1.45 Å | 0.00
2: C1-N2-C4-O5 -175°; N2-C4-O5-H23 -179°; C4-C6-C7-O8 -2°; C6-C7-C9-C10 -118°; C7-C9-C10-C11 63°; hydrogen bond O5-H···O8 1.45 Å | 0.00
3: C1-N2-C4-O5 -179°; N2-C4-O5-H23 -178°; C4-C6-C7-O8 1°; C6-C7-C9-C10 116°; C7-C9-C10-C11 -64°; hydrogen bond O5-H···O8 1.45 Å | 0.03
4: C1-N2-C4-O5 3°; N2-C4-O5-H23 179°; C4-C6-C7-O8 -1°; C6-C7-C9-C10 -119°; C7-C9-C10-C11 64°; hydrogen bond O5-H···O8 1.45 Å | 0.04
5: C1-N2-C4-O5 175°; N2-C4-O5-H23 -179°; C4-C6-C7-O8 3°; C6-C7-C9-C10 110°; C7-C9-C10-C11 -59°; hydrogen bond O5-H···O8 1.45 Å | 0.04

**CN(C)/C(O)=C\C(=O)CCc1ccccc1**

1: C1-N2-C4-O5 -155°; N2-C4-O5-H23 27°; C4-C6-C7-O8 12°; C6-C7-C9-C10 144°; C7-C9-C10-C11 -63° | 0.00
2: C1-N2-C4-O5 45°; N2-C4-O5-H23 27°; C4-C6-C7-O8 14°; C6-C7-C9-C10 142°; C7-C9-C10-C11 -59° | 0.02
3: C1-N2-C4-O5 -156°; N2-C4-O5-H23 26°; C4-C6-C7-O8 14°; C6-C7-C9-C10 139°; C7-C9-C10-C11 -57° | 0.06
4: C1-N2-C4-O5 -47°; N2-C4-O5-H23 -27°; C4-C6-C7-O8 -6°; C6-C7-C9-C10 179°; C7-C9-C10-C11 -178° | 1.15
5: C1-N2-C4-O5 46°; N2-C4-O5-H23 26°; C4-C6-C7-O8 9°; C6-C7-C9-C10 88°; C7-C9-C10-C11 177° | 1.62

**CCCNS(=O)(=O)CC1CC1**

1: C1-C2-C3-N4 -64°; C2-C3-N4-S5 162°; C3-N4-S5-O6 -47°; N4-S5-C8-C9 66°; S5-C8-C9-C10 -156° | 0.00
2: C1-C2-C3-N4 -65°; C2-C3-N4-S5 149°; C3-N4-S5-O6 -45°; N4-S5-C8-C9 66°; S5-C8-C9-C10 -157° | 0.00
3: C1-C2-C3-N4 64°; C2-C3-N4-S5 170°; C3-N4-S5-O6 145°; N4-S5-C8-C9 64°; S5-C8-C9-C10 -158° | 0.25
4: C1-C2-C3-N4 66°; C2-C3-N4-S5 -169°; C3-N4-S5-O6 -11°; N4-S5-C8-C9 -54°; S5-C8-C9-C10 -146° | 0.39
5: C1-C2-C3-N4 -179°; C2-C3-N4-S5 -85°; C3-N4-S5-O6 146°; N4-S5-C8-C9 -178°; S5-C8-C9-C10 -150° | 0.61